**Reaction energies, computed (gas phase, 298.15 K, machine-learned potential, ±0.03 eV)**

reaction                                                                                       type                                                   ΔH (eV)  ΔG (eV)
O=C(O)c1cnc([N+](=O)[O-])cn1 + 3 [H][H] = Nc1cnc(C(=O)O)cn1 + 2 O                              reduction of the nitro group with hydrogen             -5.371   -5.223
O=C(O)c1cnc([N+](=O)[O-])cn1 + ClCl = O=C(O)c1ncc([N+](=O)[O-])nc1Cl + Cl                      chlorination of the aromatic ring                      -1.023   -0.998
O=C(O)c1cnc([N+](=O)[O-])cn1 + O[N+](=O)[O-] = O=C(O)c1cnc([N+](=O)[O-])c([N+](=O)[O-])n1 + O  nitration of the aromatic ring with nitric acid        -0.715   -0.659
C=CCCC(O)C=C + Cl = C=CC(O)CCCCCl                                                              addition of hydrogen chloride to the C=C bond          -0.631   -0.185
C=CCCC(O)C=C + O = C=CC(O)CCC(C)O                                                              addition of water to the C=C bond                      -0.554   -0.020
C=CCCC(O)C=C + BrBr = C=CCCC(O)C(Br)CBr                                                        addition of bromine to the C=C bond                    -1.273   -0.740
C=CCCC(O)C=C + C = C=CC + C=CCCCO                                                              exchange of groups with methane                        0.253    0.182
O=CCNc1cccc(Cl)c1 + [H][H] = OCCNc1cccc(Cl)c1                                                  hydrogenation of the C=O bond                          -0.759   -0.386
O=CCNc1cccc(Cl)c1 + CN = CN=CCNc1cccc(Cl)c1 + O                                                imine formation with methylamine                       -0.260   -0.196
O=CCNc1cccc(Cl)c1 + OO = O=C(O)CNc1cccc(Cl)c1 + O                                              oxidation of the C(=O)-H group with hydrogen peroxide  -3.812   -3.754
O=CCNc1cccc(Cl)c1 + C = CC=O + CNc1cccc(Cl)c1                                                  exchange of groups with methane                        0.172    0.071
C=CCC(=C)C + Cl = C=CCC(C)CCl                                                                  addition of hydrogen chloride to the C=C bond          -0.589   -0.108
C=CCC(=C)C + C = C=CC + C=CCC                                                                  exchange of groups with methane                        0.259    0.182
C=CCC(=C)C + [H][H] = C=C(C)CCC                                                                hydrogenation of the C=C bond                          -1.299   -0.912
C=CCC(=C)C + BrBr = C=C(C)CC(Br)CBr                                                            addition of bromine to the C=C bond                    -1.290   -0.786
FC1CCO1 + ClCl = FC1(Cl)CCO1 + Cl                                                              chlorination of a saturated carbon                     -1.396   -1.373
FC1CCO1 + ClCl = FC1CC(Cl)O1 + Cl                                                              chlorination of a saturated carbon                     -1.392   -1.368
O=CC1CCC(=O)N1 + ClCl = O=CC1CC(Cl)C(=O)N1 + Cl                                                chlorination of a saturated carbon                     -1.166   -1.137
O=CC1CCC(=O)N1 + C#N = N#CC(O)C1CCC(=O)N1                                                      addition of hydrogen cyanide to the carbonyl group     -0.668   -0.174
O=CC1CCC(=O)N1 + ClCl = O=CC1NC(=O)CC1Cl + Cl                                                  chlorination of a saturated carbon                     -1.231   -1.209
O=CC1CCC(=O)N1 + C = C=O + CC1CCC(=O)N1                                                        exchange of groups with methane                        0.329    0.292